Conformers (calculated, isolated molecules, atoms numbered as in the SMILES, hydrogens last, machine-learned potential, ±0.004 eV):

**COC(=O)c1ccc(C(=O)OC)[nH]1**

conformer: shape | energy above the lowest (eV)
1: C1-O2-C3-O4 0°; O2-C3-C5-C6 0°; C7-C8-C9-O10 -180°; C8-C9-O11-C12 -180° | 0.000
2: C1-O2-C3-O4 0°; O2-C3-C5-C6 -180°; C7-C8-C9-O10 -180°; C8-C9-O11-C12 -180° | 0.032
3: C1-O2-C3-O4 0°; O2-C3-C5-C6 180°; C7-C8-C9-O10 0°; C8-C9-O11-C12 180° | 0.077

**C[S@](=O)[C@H](O)[C@H](O)CS**

1: C1-S2-C4-O5 75°; S2-C4-O5-H14 31°; S2-C4-C6-O7 -49°; C4-C6-O7-H16 -166°; C4-C6-C8-S9 175°; hydrogen bond O5-H···O3 1.92 Å | 0.000
2: C1-S2-C4-O5 -58°; S2-C4-O5-H14 -91°; S2-C4-C6-O7 75°; C4-C6-O7-H16 -95°; C4-C6-C8-S9 89°; hydrogen bond O5-H···O7 2.05 Å | 0.050
3: C1-S2-C4-O5 -77°; S2-C4-O5-H14 -67°; S2-C4-C6-O7 -67°; C4-C6-O7-H16 50°; C4-C6-C8-S9 60°; hydrogen bond O7-H···O3 1.86 Å | 0.102
4: C1-S2-C4-O5 66°; S2-C4-O5-H14 39°; S2-C4-C6-O7 75°; C4-C6-O7-H16 46°; C4-C6-C8-S9 -61°; hydrogen bond O5-H···O3 2.06 Å; hydrogen bond O7-H···O5 2.21 Å | 0.111
5: C1-S2-C4-O5 -76°; S2-C4-O5-H14 -68°; S2-C4-C6-O7 -69°; C4-C6-O7-H16 55°; C4-C6-C8-S9 -174°; hydrogen bond O7-H···O3 1.88 Å | 0.117

**CO[C@H](C=O)/C=C/CC#N**

1: C1-O2-C3-C4 -171°; O2-C3-C4-O5 175°; O2-C3-C6-C7 -139°; C6-C7-C8-C9 -5° | 0.000
2: C1-O2-C3-C4 -73°; O2-C3-C4-O5 151°; O2-C3-C6-C7 5°; C6-C7-C8-C9 -124° | 0.008
3: C1-O2-C3-C4 -167°; O2-C3-C4-O5 -153°; O2-C3-C6-C7 -119°; C6-C7-C8-C9 -122° | 0.017
4: C1-O2-C3-C4 -157°; O2-C3-C4-O5 163°; O2-C3-C6-C7 9°; C6-C7-C8-C9 -126° | 0.030
5: C1-O2-C3-C4 -70°; O2-C3-C4-O5 -6°; O2-C3-C6-C7 -133°; C6-C7-C8-C9 124° | 0.066

**CO[C@H](C=O)/C=C\CC#N**

1: C1-O2-C3-C4 -166°; O2-C3-C4-O5 179°; O2-C3-C6-C7 -160°; C6-C7-C8-C9 129° | 0.000
2: C1-O2-C3-C4 -70°; O2-C3-C4-O5 145°; O2-C3-C6-C7 -164°; C6-C7-C8-C9 -141° | 0.036
3: C1-O2-C3-C4 -164°; O2-C3-C4-O5 -164°; O2-C3-C6-C7 36°; C6-C7-C8-C9 -103° | 0.046
4: C1-O2-C3-C4 -71°; O2-C3-C4-O5 -9°; O2-C3-C6-C7 48°; C6-C7-C8-C9 145° | 0.051
5: C1-O2-C3-C4 -72°; O2-C3-C4-O5 146°; O2-C3-C6-C7 15°; C6-C7-C8-C9 128° | 0.053

**Cn1nc(F)cc1CC(=O)C1(CCO)CCCC1**

1: C6-C7-C8-C9 -108°; C7-C8-C9-O10 -17°; C8-C9-C11-C12 48°; C9-C11-C12-C13 69°; C11-C12-C13-O14 -64° | 0.000
2: C6-C7-C8-C9 -115°; C7-C8-C9-O10 -93°; C8-C9-C11-C12 -56°; C9-C11-C12-C13 -72°; C11-C12-C13-O14 58° | 0.008
3: C6-C7-C8-C9 -100°; C7-C8-C9-O10 -38°; C8-C9-C11-C12 56°; C9-C11-C12-C13 68°; C11-C12-C13-O14 -60° | 0.016
4: C6-C7-C8-C9 107°; C7-C8-C9-O10 14°; C8-C9-C11-C12 -145°; C9-C11-C12-C13 71°; C11-C12-C13-O14 -53° | 0.017
5: C6-C7-C8-C9 100°; C7-C8-C9-O10 69°; C8-C9-C11-C12 58°; C9-C11-C12-C13 64°; C11-C12-C13-O14 -177° | 0.062

**CC(C)(C)[C@@H]1CC[C@H](C=O)CC1**

1: C1-C2-C5-C6 -59°; C7-C8-C9-O10 -133°; C2 on C5 equatorial; C9 on C8 axial | 0.000
2: C1-C2-C5-C6 -58°; C7-C8-C9-O10 138°; C2 on C5 equatorial; C9 on C8 axial | 0.102
3: C1-C2-C5-C6 -71°; C7-C8-C9-O10 -122°; C2 on C5 axial; C9 on C8 equatorial | 0.194
4: C1-C2-C5-C6 73°; C7-C8-C9-O10 -116° | 0.204
5: C1-C2-C5-C6 54°; C7-C8-C9-O10 118° | 0.217